Bond dissociation enthalpies, calculated (gas phase, 298.15 K, some bonds left out, ±0.6 kcal/mol):

**CC(=O)Oc1ccnc(-c2ccccc2)c1**

| bond | radicals formed | bond dissociation enthalpy (kcal/mol) |
| --- | --- | --- |
| C-O | C[C]=O (acetyl radical) + [O]c1ccnc(-c2ccccc2)c1 | 81.7 |
| C-C | [CH3] (methyl radical) + O=[C]Oc1ccnc(-c2ccccc2)c1 | 93.4 |
| C-H | [CH2]C(=O)Oc1ccnc(-c2ccccc2)c1 + [H] (hydrogen atom) | 98.5 |
| C-O | CC([O])=O + [c]1ccnc(-c2ccccc2)c1 | 99.8 |
| C-H | CC(=O)Oc1c[c]nc(-c2ccccc2)c1 + [H] (hydrogen atom) | 107.2 |
| C-H | CC(=O)Oc1ccnc(-c2[c]cccc2)c1 + [H] (hydrogen atom) | 111.6 |
| C-H | CC(=O)Oc1[c]c(-c2ccccc2)ncc1 + [H] (hydrogen atom) | 112.0 |
| C-H | CC(=O)Oc1ccnc(-c2c[c]ccc2)c1 + [H] (hydrogen atom) | 112.6 |
| C-H | CC(=O)Oc1ccnc(-c2cc[c]cc2)c1 + [H] (hydrogen atom) | 112.8 |
| C-H | CC(=O)Oc1[c]cnc(-c2ccccc2)c1 + [H] (hydrogen atom) | 114.5 |
| C-C | CC(=O)Oc1c[c]ncc1 + [c]1ccccc1 (phenyl radical) | 114.8 |

**COC1COC(ON=O)C1**

| bond | radicals formed | bond dissociation enthalpy (kcal/mol) |
| --- | --- | --- |
| N-O | COC1COC([O])C1 + [N]=O | 40.4 |
| C-O | COC1C[CH]OC1 + [O]N=O | 62.6 |
| C-O | [CH3] (methyl radical) + [O]C1COC(ON=O)C1 | 84.3 |
| C-O | C[O] (methoxy radical) + O=NOC1C[CH]CO1 | 84.6 |
| C-H | COC1[CH]OC(ON=O)C1 + [H] (hydrogen atom) | 95.2 |
| C-H | [CH2]OC1COC(ON=O)C1 + [H] (hydrogen atom) | 95.8 |
| C-H | CO[C]1COC(ON=O)C1 + [H] (hydrogen atom) | 96.1 |
| C-H | COC1[CH]C(ON=O)OC1 + [H] (hydrogen atom) | 100.6 |